Bond lengths and angles (computed, isolated molecules, atoms numbered as in the SMILES, hydrogens last)

N#CC/C=N/CBr:

| bond | length (Å) |
| --- | --- |
| N1#C2 | 1.156 |
| C2-C3 | 1.463 |
| C3-C4 | 1.503 |
| C4=N5 | 1.267 |
| N5-C6 | 1.438 |
| C6-Br7 | 1.943 |

| angle | value (degrees) |
| --- | --- |
| N1-C2-C3 | 178.5 |
| C2-C3-C4 | 111.4 |
| C3-C4-N5 | 119.8 |
| C4-N5-C6 | 116.0 |
| N5-C6-Br7 | 109.0 |

CS[C@@H]1C[C@@]2(O)C[C@@H](O[C@@H](C)F)CC[C@H]2C[C@H]1Br:

| bond | length (Å) |
| --- | --- |
| C1-S2 | 1.801 |
| S2-C3 | 1.815 |
| C3-C4 | 1.529 |
| C4-C5 | 1.528 |
| C5-O6 | 1.431 |
| C5-C7 | 1.524 |
| C7-C8 | 1.518 |
| C8-O9 | 1.432 |
| O9-C10 | 1.371 |
| C10-C11 | 1.501 |
| C10-F12 | 1.398 |
| C8-C13 | 1.520 |
| C13-C14 | 1.527 |
| C14-C15 | 1.529 |
| C15-C16 | 1.530 |
| C16-C17 | 1.519 |
| C17-Br18 | 1.954 |
| C17-C3 | 1.521 |
| C15-C5 | 1.534 |

| angle | value (degrees) |
| --- | --- |
| C1-S2-C3 | 99.8 |
| S2-C3-C4 | 111.4 |
| S2-C3-C17 | 109.7 |
| C4-C3-C17 | 108.5 |
| C3-C4-C5 | 114.5 |
| C4-C5-O6 | 108.6 |
| C4-C5-C7 | 111.8 |
| C4-C5-C15 | 110.3 |
| O6-C5-C7 | 104.5 |
| O6-C5-C15 | 109.9 |
| C7-C5-C15 | 111.6 |
| C5-C7-C8 | 112.0 |
| C7-C8-O9 | 106.6 |
| C7-C8-C13 | 111.0 |

CS[C@@H]1C[C@@]2(O)C[C@@H](O[C@H](C)F)CC[C@H]2C[C@H]1Br:

| bond | length (Å) |
| --- | --- |
| C1-S2 | 1.802 |
| S2-C3 | 1.828 |
| C3-C4 | 1.523 |
| C4-C5 | 1.534 |
| C5-O6 | 1.432 |
| C5-C7 | 1.519 |
| C7-C8 | 1.530 |
| C8-O9 | 1.438 |
| O9-C10 | 1.370 |
| C10-C11 | 1.501 |
| C10-F12 | 1.400 |
| C8-C13 | 1.528 |
| C13-C14 | 1.521 |
| C14-C15 | 1.531 |
| C15-C16 | 1.526 |
| C16-C17 | 1.520 |
| C17-Br18 | 1.960 |
| C17-C3 | 1.539 |
| C15-C5 | 1.552 |

| angle | value (degrees) |
| --- | --- |
| C1-S2-C3 | 99.7 |
| S2-C3-C4 | 114.4 |
| S2-C3-C17 | 107.0 |
| C4-C3-C17 | 110.5 |
| C3-C4-C5 | 113.9 |
| C4-C5-O6 | 110.1 |
| C4-C5-C7 | 109.6 |
| C4-C5-C15 | 110.9 |
| O6-C5-C7 | 105.2 |
| O6-C5-C15 | 110.3 |
| C7-C5-C15 | 110.4 |
| C5-C7-C8 | 112.0 |
| C7-C8-O9 | 109.9 |
| C7-C8-C13 | 111.7 |

CS[C@@H]1C[C@@]2(O)C[C@H](O[C@@H](C)F)CC[C@H]2C[C@H]1Br:

| bond | length (Å) |
| --- | --- |
| C1-S2 | 1.802 |
| S2-C3 | 1.816 |
| C3-C4 | 1.530 |
| C4-C5 | 1.529 |
| C5-O6 | 1.434 |
| C5-C7 | 1.523 |
| C7-C8 | 1.528 |
| C8-O9 | 1.444 |
| O9-C10 | 1.379 |
| C10-C11 | 1.500 |
| C10-F12 | 1.392 |
| C8-C13 | 1.536 |
| C13-C14 | 1.525 |
| C14-C15 | 1.543 |
| C15-C16 | 1.531 |
| C16-C17 | 1.515 |
| C17-Br18 | 1.957 |
| C17-C3 | 1.520 |
| C15-C5 | 1.538 |

| angle | value (degrees) |
| --- | --- |
| C1-S2-C3 | 101.8 |
| S2-C3-C4 | 107.2 |
| S2-C3-C17 | 114.1 |
| C4-C3-C17 | 107.4 |
| C3-C4-C5 | 116.5 |
| C4-C5-O6 | 105.3 |
| C4-C5-C7 | 113.3 |
| C4-C5-C15 | 112.0 |
| O6-C5-C7 | 109.9 |
| O6-C5-C15 | 107.5 |
| C7-C5-C15 | 108.5 |
| C5-C7-C8 | 111.4 |
| C7-C8-O9 | 105.2 |
| C7-C8-C13 | 112.6 |

CS[C@@H]1C[C@]2(O)C[C@@H](O[C@@H](C)F)CC[C@@H]2C[C@@H]1Br:

| bond | length (Å) |
| --- | --- |
| C1-S2 | 1.802 |
| S2-C3 | 1.823 |
| C3-C4 | 1.536 |
| C4-C5 | 1.528 |
| C5-O6 | 1.430 |
| C5-C7 | 1.532 |
| C7-C8 | 1.525 |
| C8-O9 | 1.447 |
| O9-C10 | 1.380 |
| C10-C11 | 1.500 |
| C10-F12 | 1.390 |
| C8-C13 | 1.517 |
| C13-C14 | 1.525 |
| C14-C15 | 1.529 |
| C15-C16 | 1.531 |
| C16-C17 | 1.514 |
| C17-Br18 | 1.954 |
| C17-C3 | 1.526 |
| C15-C5 | 1.538 |

| angle | value (degrees) |
| --- | --- |
| C1-S2-C3 | 100.6 |
| S2-C3-C4 | 112.1 |
| S2-C3-C17 | 114.8 |
| C4-C3-C17 | 107.7 |
| C3-C4-C5 | 116.5 |
| C4-C5-O6 | 103.7 |
| C4-C5-C7 | 112.7 |
| C4-C5-C15 | 110.3 |
| O6-C5-C7 | 109.3 |
| O6-C5-C15 | 109.3 |
| C7-C5-C15 | 111.2 |
| C5-C7-C8 | 113.2 |
| C7-C8-O9 | 110.9 |
| C7-C8-C13 | 111.1 |

C#C[C@@H]1CC[C@H]1C(=C)C:

| bond | length (Å) |
| --- | --- |
| C1#C2 | 1.207 |
| C2-C3 | 1.451 |
| C3-C4 | 1.549 |
| C4-C5 | 1.542 |
| C5-C6 | 1.541 |
| C6-C7 | 1.494 |
| C7=C8 | 1.335 |
| C7-C9 | 1.500 |
| C6-C3 | 1.562 |

| angle | value (degrees) |
| --- | --- |
| C1-C2-C3 | 178.2 |
| C2-C3-C4 | 119.2 |
| C2-C3-C6 | 118.9 |
| C4-C3-C6 | 87.4 |
| C3-C4-C5 | 88.3 |
| C4-C5-C6 | 88.4 |
| C5-C6-C7 | 121.9 |
| C5-C6-C3 | 87.9 |
| C7-C6-C3 | 118.0 |
| C6-C7-C8 | 122.4 |
| C6-C7-C9 | 115.2 |
| C8-C7-C9 | 122.4 |